Calculated bonds broken and formed (gas phase, 298.15 K, bond dissociation enthalpies in kJ/mol, ±2 kJ/mol):

C=CC1COC(NC(C)=O)C1 + ammonia, N → CC(=O)NN + C=CC1CCOC1
Broken: N-C in C=CC1COC(NC(C)=O)C1 395.9, N-H in ammonia, N 448.6
Formed: N-N in CC(=O)NN 321.1, C-H in C=CC1CCOC1 390.9
ΔH = 844.5 - 712.0 = 132.5 kJ/mol

CC(=O)C1CC(C#N)CO1 + water, O → N#CC1COC(O)C1 + acetaldehyde, CC=O
Broken: C-C in CC(=O)C1CC(C#N)CO1 326.7, O-H in water, O 496.4
Formed: C-O in N#CC1COC(O)C1 414.7, C-H in acetaldehyde, CC=O 372.9
ΔH = 823.1 - 787.6 = 35.5 kJ/mol

CC(=O)C1CC(C(=O)O)CO1 + chlorine, ClCl → hydrogen chloride, Cl + CC(=O)C1OCC(C(=O)O)C1Cl
Broken: H-C in CC(=O)C1CC(C(=O)O)CO1 413.0, Cl-Cl in chlorine, ClCl 242.0
Formed: H-Cl in hydrogen chloride, Cl 431.1, C-Cl in CC(=O)C1OCC(C(=O)O)C1Cl 342.6
ΔH = 655.0 - 773.7 = -118.7 kJ/mol